**Conformers (calculated, isolated molecules, atoms numbered as in the SMILES, hydrogens last, ±0.1 kcal/mol)**

COC(=O)O/N=C\c1ccc(NN)cc1:

conformer,shape,ΔE (kcal/mol)
1,C1-O2-C3-O4 0°; O2-C3-O5-N6 -179°; C3-O5-N6-C7 -178°; N6-C7-C8-C9 179°; C10-C11-N12-N13 22°,0.00
2,C1-O2-C3-O4 1°; O2-C3-O5-N6 -179°; C3-O5-N6-C7 -177°; N6-C7-C8-C9 -1°; C10-C11-N12-N13 -162°,0.73
3,C1-O2-C3-O4 0°; O2-C3-O5-N6 179°; C3-O5-N6-C7 177°; N6-C7-C8-C9 -178°; C10-C11-N12-N13 21°,0.74
4,C1-O2-C3-O4 0°; O2-C3-O5-N6 1°; C3-O5-N6-C7 -178°; N6-C7-C8-C9 179°; C10-C11-N12-N13 -22°,1.02

COC(=O)O/N=C\c1ccccn1:

conformer,shape,ΔE (kcal/mol)
1,C1-O2-C3-O4 0°; O2-C3-O5-N6 -179°; C3-O5-N6-C7 -178°; N6-C7-C8-C9 -4°,0.00
2,C1-O2-C3-O4 0°; O2-C3-O5-N6 -2°; C3-O5-N6-C7 178°; N6-C7-C8-C9 2°,0.93
3,C1-O2-C3-O4 0°; O2-C3-O5-N6 180°; C3-O5-N6-C7 180°; N6-C7-C8-C9 -180°,4.63
4,C1-O2-C3-O4 180°; O2-C3-O5-N6 179°; C3-O5-N6-C7 -178°; N6-C7-C8-C9 -7°,5.22
5,C1-O2-C3-O4 0°; O2-C3-O5-N6 0°; C3-O5-N6-C7 180°; N6-C7-C8-C9 179°,6.28

COC(=O)O/N=C/c1ncncn1:

conformer,shape,ΔE (kcal/mol)
1,C1-O2-C3-O4 0°; O2-C3-O5-N6 180°; C3-O5-N6-C7 -180°; N6-C7-C8-N9 -179°,0.00
2,C1-O2-C3-O4 0°; O2-C3-O5-N6 0°; C3-O5-N6-C7 180°; N6-C7-C8-N9 1°,1.11
3,C1-O2-C3-O4 180°; O2-C3-O5-N6 180°; C3-O5-N6-C7 180°; N6-C7-C8-N9 180°,4.60

19
COC(=O)O/N=C/c1ncncn1 conformer 1, 0.00 kcal/mol
C -4.292 -2.183 -0.180
O -3.383 -1.158 -0.599
C -2.200 -1.226 0.001
O -1.846 -2.015 0.819
O -1.475 -0.194 -0.522
N -0.189 -0.145 0.030
C 0.434 0.836 -0.497
C 1.819 1.120 -0.090
N 2.374 2.175 -0.692
C 3.627 2.427 -0.316
N 4.327 1.732 0.575
C 3.661 0.702 1.103
N 2.415 0.344 0.817
H -5.200 -2.006 -0.743
H -3.882 -3.163 -0.407
H -4.478 -2.107 0.887
H -0.013 1.486 -1.242
H 4.115 3.274 -0.778
H 4.186 0.102 1.834

19
COC(=O)O/N=C/c1ncncn1 conformer 2, 1.11 kcal/mol
C -3.526 2.039 -0.953
O -2.351 1.413 -0.417
C -2.181 1.644 0.872
O -2.881 2.292 1.590
O -1.067 1.054 1.389
N -0.305 0.315 0.470
C 0.701 -0.166 1.090
C 1.677 -0.992 0.362
N 1.509 -1.222 -0.942
C 2.453 -1.980 -1.486
N 3.506 -2.503 -0.854
C 3.562 -2.202 0.439
N 2.684 -1.455 1.107
H -3.529 1.779 -2.004
H -4.413 1.658 -0.455
H -3.470 3.115 -0.818
H 0.876 0.006 2.146
H 2.358 -2.195 -2.542
H 4.395 -2.600 1.004

19
COC(=O)O/N=C/c1ncncn1 conformer 3, 4.60 kcal/mol
C -0.687 -3.422 -2.237
O 0.621 -2.937 -2.568
C 1.091 -1.837 -1.985
O 2.160 -1.375 -2.204
O 0.151 -1.340 -1.110
N 0.610 -0.182 -0.464
C -0.308 0.224 0.323
C -0.090 1.432 1.137
N -1.115 1.767 1.923
C -0.910 2.863 2.654
N 0.192 3.605 2.652
C 1.143 3.162 1.825
N 1.066 2.091 1.045
H -0.812 -4.314 -2.840
H -0.750 -3.672 -1.182
H -1.446 -2.688 -2.492
H -1.262 -0.281 0.429
H -1.716 3.174 3.305
H 2.063 3.730 1.787